# Enthalpies of homolysis (computed, gas phase, 298.15 K, from a machine-learned potential, ±0.02 eV)

## C[N+](C)([O-])CCCCO

bond	radicals formed	enthalpy of homolysis (eV)
O-H	C[N+](C)([O-])CCCC[O] + hydrogen atom ([H])	4.654
C-H	[CH2][N+](C)([O-])CCCCO + hydrogen atom ([H])	4.467
C-O	[CH2]CCC[N+](C)(C)[O-] + hydroxyl radical ([OH])	4.320
C-H	C[N+](C)([O-])[CH]CCCO + hydrogen atom ([H])	4.283
C-H	C[N+](C)([O-])CC[CH]CO + hydrogen atom ([H])	4.219
C-H	C[N+](C)([O-])C[CH]CCO + hydrogen atom ([H])	4.196
C-C	[CH2][N+](C)(C)[O-] + [CH2]CCO	4.158
C-C	[CH2]C[N+](C)(C)[O-] + [CH2]CO	4.104
C-H	C[N+](C)([O-])CCC[CH]O + hydrogen atom ([H])	4.014
C-C	[CH2]CC[N+](C)(C)[O-] + [CH2]O	3.975

## C[N+](C)([O-])CCCF

bond	radicals formed	enthalpy of homolysis (eV)
C-F	[CH2]CC[N+](C)(C)[O-] + fluorine atom ([F])	4.922
C-H	[CH2][N+](C)([O-])CCCF + hydrogen atom ([H])	4.421
C-H	C[N+](C)([O-])[CH]CCF + hydrogen atom ([H])	4.349
C-H	C[N+](C)([O-])CC[CH]F + hydrogen atom ([H])	4.344
C-H	C[N+](C)([O-])C[CH]CF + hydrogen atom ([H])	4.283
C-C	[CH2]C[N+](C)(C)[O-] + [CH2]F	4.002
C-C	[CH2][N+](C)(C)[O-] + [CH2]CF	3.984

## C[N+](C)([O-])CCCN

bond	radicals formed	enthalpy of homolysis (eV)
C-H	[CH2][N+](C)([O-])CCCN + hydrogen atom ([H])	4.423
N-H	C[N+](C)([O-])CCC[NH] + hydrogen atom ([H])	4.382
C-H	C[N+](C)([O-])[CH]CCN + hydrogen atom ([H])	4.328
C-H	C[N+](C)([O-])C[CH]CN + hydrogen atom ([H])	4.243
C-C	[CH2][N+](C)(C)[O-] + [CH2]CN	4.035
C-H	C[N+](C)([O-])CC[CH]N + hydrogen atom ([H])	3.952
C-N	[CH2]CC[N+](C)(C)[O-] + amino radical ([NH2])	3.809
C-C	[CH2]C[N+](C)(C)[O-] + [CH2]N	3.658